Computed bond dissociation enthalpy by substituent (gas phase, 298.15 K, machine-learned potential, ±0.6 kcal/mol)

{"substituent": "phenyl", "molecule": "C=CCNCc1ccccc1", "product": "C=CC[NH] + [CH2]c1ccccc1", "bond_dissociation_enthalpy_kcal_per_mol": 71.1}
{"substituent": "ethynyl", "molecule": "C#CCNCC=C", "product": "C#C[CH2] + C=CC[NH]", "bond_dissociation_enthalpy_kcal_per_mol": 71.6}
{"substituent": "dimethylamino", "molecule": "C=CCNCN(C)C", "product": "C=CC[NH] + [CH2]N(C)C", "bond_dissociation_enthalpy_kcal_per_mol": 77.6}
{"substituent": "acetyl", "molecule": "C=CCNCC(C)=O", "product": "C=CC[NH] + [CH2]C(C)=O", "bond_dissociation_enthalpy_kcal_per_mol": 78.1}
{"substituent": "amino", "molecule": "C=CCNCN", "product": "C=CC[NH] + [CH2]N", "bond_dissociation_enthalpy_kcal_per_mol": 78.3}
{"substituent": "carboxy", "molecule": "C=CCNCC(=O)O", "product": "C=CC[NH] + [CH2]C(=O)O", "bond_dissociation_enthalpy_kcal_per_mol": 78.9}
{"substituent": "methoxycarbonyl", "molecule": "C=CCNCC(=O)OC", "product": "C=CC[NH] + [CH2]C(=O)OC", "bond_dissociation_enthalpy_kcal_per_mol": 79.6}
{"substituent": "cyclopropyl", "molecule": "C=CCNCC1CC1", "product": "C=CC[NH] + [CH2]C1CC1", "bond_dissociation_enthalpy_kcal_per_mol": 80.8}
{"substituent": "carbamoyl", "molecule": "C=CCNCC(N)=O", "product": "C=CC[NH] + [CH2]C(N)=O", "bond_dissociation_enthalpy_kcal_per_mol": 81.8}
{"substituent": "methyl", "molecule": "C=CCNCC", "product": "C=CC[NH] + [CH2]C", "bond_dissociation_enthalpy_kcal_per_mol": 82.8}
{"substituent": "isopropyl", "molecule": "C=CCNCC(C)C", "product": "C=CC[NH] + [CH2]C(C)C", "bond_dissociation_enthalpy_kcal_per_mol": 83.2}
{"substituent": "aminomethyl", "molecule": "C=CCNCCN", "product": "C=CC[NH] + [CH2]CN", "bond_dissociation_enthalpy_kcal_per_mol": 83.9}
{"substituent": "benzyl", "molecule": "C=CCNCCc1ccccc1", "product": "C=CC[NH] + [CH2]Cc1ccccc1", "bond_dissociation_enthalpy_kcal_per_mol": 84.4}
{"substituent": "methoxy", "molecule": "C=CCNCOC", "product": "C=CC[NH] + [CH2]OC", "bond_dissociation_enthalpy_kcal_per_mol": 84.7}
{"substituent": "hydroxy", "molecule": "C=CCNCO", "product": "C=CC[NH] + [CH2]O", "bond_dissociation_enthalpy_kcal_per_mol": 85.1}
{"substituent": "methylsulfonyl", "molecule": "C=CCNCS(C)(=O)=O", "product": "C=CC[NH] + [CH2]S(C)(=O)=O", "bond_dissociation_enthalpy_kcal_per_mol": 87.0}
{"substituent": "chloro", "molecule": "C=CCNCCl", "product": "C=CC[NH] + [CH2]Cl", "bond_dissociation_enthalpy_kcal_per_mol": 87.2}
{"substituent": "acetoxy", "molecule": "C=CCNCOC(C)=O", "product": "C=CC[NH] + [CH2]OC(C)=O", "bond_dissociation_enthalpy_kcal_per_mol": 88.1}
{"substituent": "nitro", "molecule": "C=CCNC[N+](=O)[O-]", "product": "C=CC[NH] + [CH2][N+](=O)[O-]", "bond_dissociation_enthalpy_kcal_per_mol": 88.5}
{"substituent": "bromo", "molecule": "C=CCNCBr", "product": "C=CC[NH] + [CH2]Br", "bond_dissociation_enthalpy_kcal_per_mol": 88.9}

{"substituent": "methoxycarbonyl", "molecule": "COC(=O)CNS(=O)(=O)CNC(C)=O", "product": "COC(=O)CNS(=O)(=O)[CH]NC(C)=O + [H]", "bond_dissociation_enthalpy_kcal_per_mol": 91.8}
{"substituent": "phenyl", "molecule": "CC(=O)NCS(=O)(=O)NCc1ccccc1", "product": "CC(=O)N[CH]S(=O)(=O)NCc1ccccc1 + [H]", "bond_dissociation_enthalpy_kcal_per_mol": 92.5}
{"substituent": "methoxy", "molecule": "COCNS(=O)(=O)CNC(C)=O", "product": "COCNS(=O)(=O)[CH]NC(C)=O + [H]", "bond_dissociation_enthalpy_kcal_per_mol": 93.9}
{"substituent": "fluoro", "molecule": "CC(=O)NCS(=O)(=O)NCF", "product": "CC(=O)N[CH]S(=O)(=O)NCF + [H]", "bond_dissociation_enthalpy_kcal_per_mol": 94.0}
{"substituent": "ethynyl", "molecule": "C#CCNS(=O)(=O)CNC(C)=O", "product": "C#CCNS(=O)(=O)[CH]NC(C)=O + [H]", "bond_dissociation_enthalpy_kcal_per_mol": 94.2}
{"substituent": "acetamido", "molecule": "CC(=O)NCNS(=O)(=O)CNC(C)=O", "product": "CC(=O)N[CH]S(=O)(=O)NCNC(C)=O + [H]", "bond_dissociation_enthalpy_kcal_per_mol": 94.2}
{"substituent": "mercapto", "molecule": "CC(=O)NCS(=O)(=O)NCS", "product": "CC(=O)N[CH]S(=O)(=O)NCS + [H]", "bond_dissociation_enthalpy_kcal_per_mol": 94.2}
{"substituent": "H", "molecule": "CNS(=O)(=O)CNC(C)=O", "product": "CNS(=O)(=O)[CH]NC(C)=O + [H]", "bond_dissociation_enthalpy_kcal_per_mol": 94.3}
{"substituent": "trifluoromethyl", "molecule": "CC(=O)NCS(=O)(=O)NCC(F)(F)F", "product": "CC(=O)N[CH]S(=O)(=O)NCC(F)(F)F + [H]", "bond_dissociation_enthalpy_kcal_per_mol": 94.3}
{"substituent": "aminomethyl", "molecule": "CC(=O)NCS(=O)(=O)NCCN", "product": "CC(=O)N[CH]S(=O)(=O)NCCN + [H]", "bond_dissociation_enthalpy_kcal_per_mol": 94.6}
{"substituent": "methylsulfonyl", "molecule": "CC(=O)NCS(=O)(=O)NCS(C)(=O)=O", "product": "CC(=O)N[CH]S(=O)(=O)NCS(C)(=O)=O + [H]", "bond_dissociation_enthalpy_kcal_per_mol": 94.7}
{"substituent": "vinyl", "molecule": "C=CCNS(=O)(=O)CNC(C)=O", "product": "C=CCNS(=O)(=O)[CH]NC(C)=O + [H]", "bond_dissociation_enthalpy_kcal_per_mol": 94.7}
{"substituent": "carbamoyl", "molecule": "CC(=O)NCS(=O)(=O)NCC(N)=O", "product": "CC(=O)N[CH]S(=O)(=O)NCC(N)=O + [H]", "bond_dissociation_enthalpy_kcal_per_mol": 94.8}
{"substituent": "cyclopropyl", "molecule": "CC(=O)NCS(=O)(=O)NCC1CC1", "product": "CC(=O)N[CH]S(=O)(=O)NCC1CC1 + [H]", "bond_dissociation_enthalpy_kcal_per_mol": 95.2}
{"substituent": "ethyl", "molecule": "CCCNS(=O)(=O)CNC(C)=O", "product": "CCCNS(=O)(=O)[CH]NC(C)=O + [H]", "bond_dissociation_enthalpy_kcal_per_mol": 95.6}
{"substituent": "tert-butyl", "molecule": "CC(=O)NCS(=O)(=O)NCC(C)(C)C", "product": "CC(=O)N[CH]S(=O)(=O)NCC(C)(C)C + [H]", "bond_dissociation_enthalpy_kcal_per_mol": 95.7}
{"substituent": "cyano", "molecule": "CC(=O)NCS(=O)(=O)NCC#N", "product": "CC(=O)N[CH]S(=O)(=O)NCC#N + [H]", "bond_dissociation_enthalpy_kcal_per_mol": 96.3}
{"substituent": "formyl", "molecule": "CC(=O)NCS(=O)(=O)NCC=O", "product": "CC(=O)N[CH]S(=O)(=O)NCC=O + [H]", "bond_dissociation_enthalpy_kcal_per_mol": 96.4}
{"substituent": "hydroxy", "molecule": "CC(=O)NCS(=O)(=O)NCO", "product": "CC(=O)N[CH]S(=O)(=O)NCO + [H]", "bond_dissociation_enthalpy_kcal_per_mol": 98.0}
{"substituent": "acetyl", "molecule": "CC(=O)CNS(=O)(=O)CNC(C)=O", "product": "CC(=O)CNS(=O)(=O)[CH]NC(C)=O + [H]", "bond_dissociation_enthalpy_kcal_per_mol": 98.2}

{"substituent": "phenyl", "molecule": "N#Cc1cccc(C(=O)Cc2ccccc2)c1", "product": "N#Cc1[c]c(C(=O)Cc2ccccc2)ccc1 + [H]", "bond_dissociation_enthalpy_kcal_per_mol": 112.9}
{"substituent": "vinyl", "molecule": "C=CCC(=O)c1cccc(C#N)c1", "product": "C=CCC(=O)c1[c]c(C#N)ccc1 + [H]", "bond_dissociation_enthalpy_kcal_per_mol": 113.1}
{"substituent": "methylthio", "molecule": "CSCC(=O)c1cccc(C#N)c1", "product": "CSCC(=O)c1[c]c(C#N)ccc1 + [H]", "bond_dissociation_enthalpy_kcal_per_mol": 113.3}
{"substituent": "mercapto", "molecule": "N#Cc1cccc(C(=O)CS)c1", "product": "N#Cc1[c]c(C(=O)CS)ccc1 + [H]", "bond_dissociation_enthalpy_kcal_per_mol": 113.3}
{"substituent": "trifluoromethyl", "molecule": "N#Cc1cccc(C(=O)CC(F)(F)F)c1", "product": "N#Cc1[c]c(C(=O)CC(F)(F)F)ccc1 + [H]", "bond_dissociation_enthalpy_kcal_per_mol": 113.3}
{"substituent": "acetoxy", "molecule": "CC(=O)OCC(=O)c1cccc(C#N)c1", "product": "CC(=O)OCC(=O)c1[c]c(C#N)ccc1 + [H]", "bond_dissociation_enthalpy_kcal_per_mol": 113.4}
{"substituent": "cyclopropyl", "molecule": "N#Cc1cccc(C(=O)CC2CC2)c1", "product": "N#Cc1[c]c(C(=O)CC2CC2)ccc1 + [H]", "bond_dissociation_enthalpy_kcal_per_mol": 113.4}
{"substituent": "methoxycarbonyl", "molecule": "COC(=O)CC(=O)c1cccc(C#N)c1", "product": "COC(=O)CC(=O)c1[c]c(C#N)ccc1 + [H]", "bond_dissociation_enthalpy_kcal_per_mol": 113.4}
{"substituent": "aminomethyl", "molecule": "N#Cc1cccc(C(=O)CCN)c1", "product": "N#Cc1[c]c(C(=O)CCN)ccc1 + [H]", "bond_dissociation_enthalpy_kcal_per_mol": 113.6}
{"substituent": "H", "molecule": "CC(=O)c1cccc(C#N)c1", "product": "CC(=O)c1[c]c(C#N)ccc1 + [H]", "bond_dissociation_enthalpy_kcal_per_mol": 113.6}
{"substituent": "fluoro", "molecule": "N#Cc1cccc(C(=O)CF)c1", "product": "N#Cc1[c]c(C(=O)CF)ccc1 + [H]", "bond_dissociation_enthalpy_kcal_per_mol": 113.7}
{"substituent": "bromo", "molecule": "N#Cc1cccc(C(=O)CBr)c1", "product": "N#Cc1[c]c(C(=O)CBr)ccc1 + [H]", "bond_dissociation_enthalpy_kcal_per_mol": 113.7}
{"substituent": "methoxy", "molecule": "COCC(=O)c1cccc(C#N)c1", "product": "COCC(=O)c1[c]c(C#N)ccc1 + [H]", "bond_dissociation_enthalpy_kcal_per_mol": 113.8}
{"substituent": "cyano", "molecule": "N#CCC(=O)c1cccc(C#N)c1", "product": "N#CCC(=O)c1[c]c(C#N)ccc1 + [H]", "bond_dissociation_enthalpy_kcal_per_mol": 113.8}
{"substituent": "ethynyl", "molecule": "C#CCC(=O)c1cccc(C#N)c1", "product": "C#CCC(=O)c1[c]c(C#N)ccc1 + [H]", "bond_dissociation_enthalpy_kcal_per_mol": 113.8}
{"substituent": "hydroxy", "molecule": "N#Cc1cccc(C(=O)CO)c1", "product": "N#Cc1[c]c(C(=O)CO)ccc1 + [H]", "bond_dissociation_enthalpy_kcal_per_mol": 113.9}
{"substituent": "chloro", "molecule": "N#Cc1cccc(C(=O)CCl)c1", "product": "N#Cc1[c]c(C(=O)CCl)ccc1 + [H]", "bond_dissociation_enthalpy_kcal_per_mol": 113.9}
{"substituent": "acetamido", "molecule": "CC(=O)NCC(=O)c1cccc(C#N)c1", "product": "CC(=O)NCC(=O)c1[c]c(C#N)ccc1 + [H]", "bond_dissociation_enthalpy_kcal_per_mol": 114.2}
{"substituent": "methylsulfonyl", "molecule": "CS(=O)(=O)CC(=O)c1cccc(C#N)c1", "product": "CS(=O)(=O)CC(=O)c1[c]c(C#N)ccc1 + [H]", "bond_dissociation_enthalpy_kcal_per_mol": 114.2}
{"substituent": "acetyl", "molecule": "CC(=O)CC(=O)c1cccc(C#N)c1", "product": "CC(=O)CC(=O)c1[c]c(C#N)ccc1 + [H]", "bond_dissociation_enthalpy_kcal_per_mol": 114.7}